## Conformers, calculated (gas phase, atoms numbered as in the SMILES, hydrogens last, machine-learned potential, ±0.4 kJ/mol)

### NC/C=C/C=N\Cc1ccccc1

{"conformer": "1", "shape": "H14-N1-C2-C3 59°; N1-C2-C3-C4 0°; C3-C4-C5-N6 -179°; C5-N6-C7-C8 -77°; N6-C7-C8-C9 147°", "delta_e_kj_per_mol": 0.00}
{"conformer": "2", "shape": "H14-N1-C2-C3 71°; N1-C2-C3-C4 7°; C3-C4-C5-N6 -178°; C5-N6-C7-C8 176°; N6-C7-C8-C9 18°", "delta_e_kj_per_mol": 1.18}
{"conformer": "3", "shape": "H14-N1-C2-C3 70°; N1-C2-C3-C4 7°; C3-C4-C5-N6 179°; C5-N6-C7-C8 84°; N6-C7-C8-C9 42°", "delta_e_kj_per_mol": 2.12}
{"conformer": "4", "shape": "H14-N1-C2-C3 -55°; N1-C2-C3-C4 117°; C3-C4-C5-N6 -179°; C5-N6-C7-C8 -79°; N6-C7-C8-C9 148°", "delta_e_kj_per_mol": 2.37}
{"conformer": "5", "shape": "H14-N1-C2-C3 174°; N1-C2-C3-C4 124°; C3-C4-C5-N6 178°; C5-N6-C7-C8 79°; N6-C7-C8-C9 -147°", "delta_e_kj_per_mol": 2.51}

### CC(C)(C)[C@@H]1CN[C@@H](S(N)(=O)=O)[C@@H]2C[C@@](C)([Si](C)(C)C)CCC[C@H]21

{"conformer": "1", "shape": "C1-C2-C5-C6 172°; N7-C8-S9-N10 -53°; C8-S9-N10-H39 81°; C14-C15-Si17-C18 49°", "delta_e_kj_per_mol": 0.00}
{"conformer": "2", "shape": "C1-C2-C5-C6 -32°; N7-C8-S9-N10 -51°; C8-S9-N10-H39 46°; C14-C15-Si17-C18 165°; C2 on C5 equatorial; S9 on C8 equatorial; C14 on C13 equatorial; C23 on C24 equatorial", "delta_e_kj_per_mol": 7.59}
{"conformer": "3", "shape": "C1-C2-C5-C6 -45°; N7-C8-S9-N10 66°; C8-S9-N10-H39 -118°; C14-C15-Si17-C18 -169°", "delta_e_kj_per_mol": 9.94}
{"conformer": "4", "shape": "C1-C2-C5-C6 58°; N7-C8-S9-N10 -164°; C8-S9-N10-H39 109°; C14-C15-Si17-C18 -52°", "delta_e_kj_per_mol": 10.99}
{"conformer": "5", "shape": "C1-C2-C5-C6 173°; N7-C8-S9-N10 -165°; C8-S9-N10-H39 -116°; C14-C15-Si17-C18 -168°", "delta_e_kj_per_mol": 16.04}

### CC(C)(C)[C@@H]1CN[C@@H](S(N)(=O)=O)[C@@H]2C[C@](C)([Si](C)(C)C)CCC[C@@H]21

{"conformer": "1", "shape": "C1-C2-C5-C6 70°; N7-C8-S9-N10 -165°; C8-S9-N10-H39 -126°; C14-C15-Si17-C18 -170°", "delta_e_kj_per_mol": 0.00}
{"conformer": "2", "shape": "C1-C2-C5-C6 70°; N7-C8-S9-N10 74°; C8-S9-N10-H39 118°; C14-C15-Si17-C18 -48°", "delta_e_kj_per_mol": 6.63}
{"conformer": "3", "shape": "C1-C2-C5-C6 40°; N7-C8-S9-N10 -56°; C8-S9-N10-H39 -72°; C14-C15-Si17-C18 -169°", "delta_e_kj_per_mol": 10.29}
{"conformer": "4", "shape": "C1-C2-C5-C6 36°; N7-C8-S9-N10 68°; C8-S9-N10-H39 -54°; C14-C15-Si17-C18 -74°; C2 on C5 equatorial; S9 on C8 equatorial; C14 on C13 equatorial; C23 on C24 axial", "delta_e_kj_per_mol": 13.80}
{"conformer": "5", "shape": "C1-C2-C5-C6 177°; N7-C8-S9-N10 -147°; C8-S9-N10-H39 100°; C14-C15-Si17-C18 -49°", "delta_e_kj_per_mol": 16.74}

### CC(C)(C)[C@@H]1CN[C@@H](S(N)(=O)=O)[C@@H]2C[C@](C)([Si](C)(C)C)CCC[C@H]21

{"conformer": "1", "shape": "C1-C2-C5-C6 -70°; N7-C8-S9-N10 -49°; C8-S9-N10-H39 -77°; C14-C15-Si17-C18 73°", "delta_e_kj_per_mol": 0.00}
{"conformer": "2", "shape": "C1-C2-C5-C6 173°; N7-C8-S9-N10 -50°; C8-S9-N10-H39 -112°; C14-C15-Si17-C18 -49°", "delta_e_kj_per_mol": 2.59}
{"conformer": "3", "shape": "C1-C2-C5-C6 -69°; N7-C8-S9-N10 72°; C8-S9-N10-H39 -128°; C14-C15-Si17-C18 71°", "delta_e_kj_per_mol": 3.09}
{"conformer": "4", "shape": "C1-C2-C5-C6 56°; N7-C8-S9-N10 73°; C8-S9-N10-H39 -120°; C14-C15-Si17-C18 54°", "delta_e_kj_per_mol": 16.19}
{"conformer": "5", "shape": "C1-C2-C5-C6 -140°; N7-C8-S9-N10 -157°; C8-S9-N10-H39 117°; C14-C15-Si17-C18 69°", "delta_e_kj_per_mol": 21.01}

### CC(C)(C)[C@@H]1CN[C@@H](S(N)(=O)=O)[C@H]2C[C@@](C)([Si](C)(C)C)CCC[C@@H]21

{"conformer": "1", "shape": "C1-C2-C5-C6 -147°; N7-C8-S9-N10 -36°; C8-S9-N10-H39 -122°; C14-C15-Si17-C18 -168°; C2 on C5 axial; S9 on C8 axial; C14 on C13 equatorial; C23 on C24 equatorial", "delta_e_kj_per_mol": 0.00}
{"conformer": "2", "shape": "C1-C2-C5-C6 50°; N7-C8-S9-N10 -137°; C8-S9-N10-H39 -130°; C14-C15-Si17-C18 73°; hydrogen bond N7-H···O12 2.29 Å", "delta_e_kj_per_mol": 1.82}
{"conformer": "3", "shape": "C1-C2-C5-C6 89°; N7-C8-S9-N10 92°; C8-S9-N10-H39 121°; C14-C15-Si17-C18 -170°; C2 on C5 axial; S9 on C8 axial; C14 on C13 equatorial; C23 on C24 equatorial", "delta_e_kj_per_mol": 5.08}
{"conformer": "4", "shape": "C1-C2-C5-C6 177°; N7-C8-S9-N10 -34°; C8-S9-N10-H39 -111°; C14-C15-Si17-C18 73°", "delta_e_kj_per_mol": 7.47}

### O=Cc1cc(C2CC2)[nH]n1

{"conformer": "1", "shape": "O1-C2-C3-C4 0°; C4-C5-C6-C7 23°", "delta_e_kj_per_mol": 0.00}
{"conformer": "2", "shape": "O1-C2-C3-C4 0°; C4-C5-C6-C7 34°", "delta_e_kj_per_mol": 0.51}
{"conformer": "3", "shape": "O1-C2-C3-C4 0°; C4-C5-C6-C7 143°", "delta_e_kj_per_mol": 2.87}
{"conformer": "4", "shape": "O1-C2-C3-C4 -180°; C4-C5-C6-C7 30°", "delta_e_kj_per_mol": 16.07}

18
O=Cc1cc(C2CC2)[nH]n1 conformer 1, 0.00 kJ/mol
O -1.93 -2.48 2.63
C -1.63 -1.32 2.82
C -0.84 -0.53 1.88
C -0.29 -0.90 0.63
C 0.35 0.23 0.18
C 1.11 0.51 -1.05
C 0.85 -0.31 -2.27
C 0.39 1.11 -2.24
N 0.16 1.17 1.14
N -0.56 0.74 2.19
H -1.93 -0.79 3.74
H -0.36 -1.86 0.16
H 2.13 0.84 -0.90
H 0.10 -1.08 -2.20
H 1.70 -0.56 -2.89
H 0.93 1.84 -2.83
H -0.67 1.29 -2.13
H 0.48 2.12 1.13

18
O=Cc1cc(C2CC2)[nH]n1 conformer 2, 0.51 kJ/mol
O 3.62 -0.04 -1.73
C 3.37 0.49 -0.67
C 2.05 0.50 -0.06
C 0.85 -0.08 -0.53
C -0.09 0.22 0.44
C -1.52 -0.08 0.57
C -2.05 -1.39 0.02
C -2.38 -0.10 -0.67
N 0.58 0.93 1.39
N 1.88 1.11 1.12
H 4.15 1.02 -0.09
H 0.71 -0.63 -1.44
H -1.99 0.29 1.47
H -2.82 -1.88 0.58
H -1.32 -2.04 -0.44
H -1.87 0.11 -1.61
H -3.38 0.28 -0.59
H 0.21 1.30 2.24

18
O=Cc1cc(C2CC2)[nH]n1 conformer 3, 2.87 kJ/mol
O 2.08 -2.60 -2.81
C 0.92 -2.50 -2.49
C 0.42 -1.54 -1.50
C 1.14 -0.58 -0.75
C 0.19 0.04 0.02
C 0.31 1.13 1.00
C -0.77 2.18 1.11
C -0.60 1.18 2.21
N -0.99 -0.55 -0.30
N -0.88 -1.52 -1.22
H 0.14 -3.14 -2.93
H 2.20 -0.39 -0.78
H 1.32 1.46 1.15
H -1.62 2.08 0.46
H -0.46 3.20 1.29
H -1.33 0.39 2.31
H -0.16 1.51 3.14
H -1.90 -0.35 0.07

18
O=Cc1cc(C2CC2)[nH]n1 conformer 4, 16.07 kJ/mol
O 1.31 4.28 0.57
C 0.78 3.28 1.00
C 0.77 1.97 0.35
C 0.14 0.80 0.83
C 0.40 -0.17 -0.12
C 0.04 -1.59 -0.22
C -1.23 -2.07 0.41
C -1.13 -2.00 -1.08
N 1.13 0.47 -1.08
N 1.37 1.75 -0.82
H 0.24 3.30 1.97
H -0.40 0.67 1.75
H 0.88 -2.28 -0.19
H -1.85 -1.32 0.90
H -1.22 -3.04 0.88
H -1.05 -2.92 -1.63
H -1.67 -1.21 -1.58
H 1.49 0.06 -1.93